Computed torsional energies of O=C1C=CC[C@@H](CCl)C1 (gas phase, the rest relaxed at each angle, atoms numbered as in the SMILES, hydrogens last, ±0.1 kcal/mol):

| C5-C6-C7-Cl8 angle (degrees) | relative energy (kcal/mol) |
| --- | --- |
| -165 | 0.7 |
| -150 | 1.9 |
| -135 | 3.4 |
| -120 | 4.2 |
| -105 | 3.6 |
| -90 | 2.0 |
| -75 | 0.5 |
| -60 | 0.0 |
| -45 | 0.8 |
| -30 | 2.5 |
| -15 | 4.4 |
| 0 | 5.4 |
| 15 | 4.9 |
| 30 | 3.2 |
| 45 | 1.2 |
| 60 | 0.0 |
| 75 | 0.4 |
| 90 | 2.1 |
| 105 | 4.3 |
| 120 | 5.6 |
| 135 | 5.4 |
| 150 | 3.8 |
| 165 | 1.9 |
| 180 | 0.7 |